Computed bond strengths (isolated molecules, 298.15 K, machine-learned potential, ±0.5 kcal/mol):

CCOc1nn[nH]n1

bond	radicals formed	bond dissociation enthalpy (kcal/mol)
C-O	CC[O] + [c]1nn[nH]n1	112.6
C-H	[CH2]COc1nn[nH]n1 + [H]	103.2
N-H	CCOC1=N[N]N=N1 + [H]	101.1
C-H	C[CH]Oc1nn[nH]n1 + [H]	98.1
C-C	[CH3] + [CH2]Oc1nn[nH]n1	91.0
C-O	[CH2]C + [O]c1nn[nH]n1	73.3

CCOc1nnc(N)s1

bond	radicals formed	bond dissociation enthalpy (kcal/mol)
C-N	CCOc1nn[c]s1 + [NH2]	106.0
C-O	CC[O] + Nc1nn[c]s1	104.7
C-H	[CH2]COc1nnc(N)s1 + [H]	103.1
C-H	C[CH]Oc1nnc(N)s1 + [H]	98.4
C-C	[CH3] + [CH2]Oc1nnc(N)s1	91.2
N-H	CCOc1nnc([NH])s1 + [H]	87.4
C-O	[CH2]C + Nc1nnc([O])s1	56.1

CCOc1nnc[nH]1

bond	radicals formed	bond dissociation enthalpy (kcal/mol)
C-H	CCOc1nn[c][nH]1 + [H]	117.9
C-O	CC[O] + [c]1nnc[nH]1	111.4
C-H	[CH2]COc1nnc[nH]1 + [H]	103.0
C-H	C[CH]Oc1nnc[nH]1 + [H]	98.5
N-H	CCOC1=NN=C[N]1 + [H]	92.8
C-C	[CH3] + [CH2]Oc1nnc[nH]1	91.2
C-O	[CH2]C + [O]c1nnc[nH]1	64.3

CCOc1nnco1

bond	radicals formed	bond dissociation enthalpy (kcal/mol)
C-H	CCOc1nn[c]o1 + [H]	120.7
C-O	CC[O] + [c]1nnco1	114.9
C-H	[CH2]COc1nnco1 + [H]	103.1
C-H	C[CH]Oc1nnco1 + [H]	99.0
C-C	[CH3] + [CH2]Oc1nnco1	92.2
C-O	[CH2]C + [O]c1nnco1	65.4

CCOc1nncs1

bond	radicals formed	bond dissociation enthalpy (kcal/mol)
C-H	CCOc1nn[c]s1 + [H]	112.9
C-O	CC[O] + [c]1nncs1	106.1
C-H	[CH2]COc1nncs1 + [H]	103.1
C-H	C[CH]Oc1nncs1 + [H]	98.6
C-C	[CH3] + [CH2]Oc1nncs1	91.5
C-O	[CH2]C + [O]c1nncs1	66.4

CCOc1nnn[nH]1

bond	radicals formed	bond dissociation enthalpy (kcal/mol)
C-O	CC[O] + [c]1nnn[nH]1	113.4
C-H	[CH2]COc1nnn[nH]1 + [H]	103.0
N-H	CCOC1=NN=N[N]1 + [H]	100.9
C-H	C[CH]Oc1nnn[nH]1 + [H]	99.0
C-C	[CH3] + [CH2]Oc1nnn[nH]1	92.1
C-O	[CH2]C + [O]c1nnn[nH]1	71.7